Conformers, computed (isolated molecules, atoms numbered as in the SMILES, hydrogens last, ±0.4 kJ/mol):

CCCC(=O)C[C@@H](O)c1ccc(F)cc1:

conformer: shape | relative energy (kJ/mol)
- 1: C1-C2-C3-C4 -69°; C2-C3-C4-O5 -18°; C3-C4-C6-C7 168°; C4-C6-C7-O8 61°; C6-C7-O8-H26 -60°; hydrogen bond O8-H···O5 2.03 Å | 0.0
- 2: C1-C2-C3-C4 -179°; C2-C3-C4-O5 1°; C3-C4-C6-C7 176°; C4-C6-C7-O8 61°; C6-C7-O8-H26 -63°; hydrogen bond O8-H···O5 2.07 Å | 0.8
- 3: C1-C2-C3-C4 -73°; C2-C3-C4-O5 -7°; C3-C4-C6-C7 -119°; C4-C6-C7-O8 -66°; C6-C7-O8-H26 36°; hydrogen bond O8-H···O5 1.97 Å | 1.2
- 4: C1-C2-C3-C4 179°; C2-C3-C4-O5 88°; C3-C4-C6-C7 169°; C4-C6-C7-O8 61°; C6-C7-O8-H26 -61°; hydrogen bond O8-H···O5 2.04 Å | 2.9
- 5: C1-C2-C3-C4 64°; C2-C3-C4-O5 53°; C3-C4-C6-C7 175°; C4-C6-C7-O8 61°; C6-C7-O8-H26 -62°; hydrogen bond O8-H···O5 2.06 Å | 3.1

C[Si](C)(C)C[SiH2]N:

- 1: C1-Si2-C5-Si6 49°; Si2-C5-Si6-N7 -72°; C5-Si6-N7-H21 -161° | 0.0
- 2: C1-Si2-C5-Si6 -62°; Si2-C5-Si6-N7 -178°; C5-Si6-N7-H21 -54° | 1.3
- 3: C1-Si2-C5-Si6 76°; Si2-C5-Si6-N7 72°; C5-Si6-N7-H21 92° | 2.2
- 4: C1-Si2-C5-Si6 -60°; Si2-C5-Si6-N7 180°; C5-Si6-N7-H21 74° | 2.3

N#C[C@@H]1CCS[C@@H]1C(F)F:

- 1: S6-C7-C8-F9 63° | 0.0
- 2: S6-C7-C8-F9 -59° | 5.1
- 3: S6-C7-C8-F9 -76° | 10.6
- 4: S6-C7-C8-F9 -62° | 15.9

COC(F)(F)c1cc(C(=O)Nc2cnno2)cc2cnccc12:

- 1: C1-O2-C3-F4 57°; O2-C3-C6-C7 -1°; C7-C8-C9-O10 -167°; C8-C9-N11-C12 180°; C9-N11-C12-C13 1° | 0.0
- 2: C1-O2-C3-F4 56°; O2-C3-C6-C7 118°; C7-C8-C9-O10 162°; C8-C9-N11-C12 -179°; C9-N11-C12-C13 -4° | 1.5
- 3: C1-O2-C3-F4 57°; O2-C3-C6-C7 -118°; C7-C8-C9-O10 24°; C8-C9-N11-C12 -179°; C9-N11-C12-C13 3° | 1.7
- 4: C1-O2-C3-F4 59°; O2-C3-C6-C7 118°; C7-C8-C9-O10 22°; C8-C9-N11-C12 -179°; C9-N11-C12-C13 3° | 1.7

CCCNC(=O)NCC(F)(F)F:

- 1: C1-C2-C3-N4 -179°; C2-C3-N4-C5 77°; C3-N4-C5-O6 10°; N4-C5-N7-C8 -169°; C5-N7-C8-C9 96° | 0.0
- 2: C1-C2-C3-N4 -62°; C2-C3-N4-C5 -75°; C3-N4-C5-O6 -9°; N4-C5-N7-C8 -169°; C5-N7-C8-C9 100° | 1.2
- 3: C1-C2-C3-N4 -179°; C2-C3-N4-C5 85°; C3-N4-C5-O6 -7°; N4-C5-N7-C8 175°; C5-N7-C8-C9 126° | 2.5
- 4: C1-C2-C3-N4 64°; C2-C3-N4-C5 87°; C3-N4-C5-O6 -7°; N4-C5-N7-C8 175°; C5-N7-C8-C9 124° | 2.8
- 5: C1-C2-C3-N4 180°; C2-C3-N4-C5 -176°; C3-N4-C5-O6 10°; N4-C5-N7-C8 -174°; C5-N7-C8-C9 -126° | 3.4

NC[C@@H](Br)CCc1ccco1:

- 1: H12-N1-C2-C3 -174°; N1-C2-C3-Br4 -67°; C2-C3-C5-C6 174°; C3-C5-C6-C7 -56°; C5-C6-C7-C8 112° | 0.0
- 2: H12-N1-C2-C3 -58°; N1-C2-C3-Br4 170°; C2-C3-C5-C6 173°; C3-C5-C6-C7 -58°; C5-C6-C7-C8 115° | 2.3
- 3: H12-N1-C2-C3 59°; N1-C2-C3-Br4 61°; C2-C3-C5-C6 176°; C3-C5-C6-C7 -173°; C5-C6-C7-C8 -115° | 3.0
- 4: H12-N1-C2-C3 -67°; N1-C2-C3-Br4 65°; C2-C3-C5-C6 176°; C3-C5-C6-C7 -175°; C5-C6-C7-C8 -114° | 3.2
- 5: H12-N1-C2-C3 -67°; N1-C2-C3-Br4 68°; C2-C3-C5-C6 -68°; C3-C5-C6-C7 61°; C5-C6-C7-C8 -128° | 5.4